Conformers (computed, isolated molecules, atoms numbered as in the SMILES, hydrogens last, from a machine-learned potential, ±0.1 kcal/mol):

NC[C@H](/C=C\c1cccnn1)Nc1cccc(OC(F)(F)F)n1:

conformer	shape	energy above the lowest (kcal/mol)
1	H24-N1-C2-C3 170°; N1-C2-C3-C4 -60°; C2-C3-C4-C5 -73°; C4-C5-C6-C7 174°; C2-C3-N12-C13 -167°; hydrogen bond N12-H···N11 2.02 Å	0.00
2	H24-N1-C2-C3 -54°; N1-C2-C3-C4 -170°; C2-C3-C4-C5 -93°; C4-C5-C6-C7 -160°; C2-C3-N12-C13 -168°; hydrogen bond N12-H···N11 1.99 Å	0.58
3	H24-N1-C2-C3 -57°; N1-C2-C3-C4 -55°; C2-C3-C4-C5 -94°; C4-C5-C6-C7 -142°; C2-C3-N12-C13 -179°; hydrogen bond N12-H···N11 2.28 Å	1.05
4	H24-N1-C2-C3 -54°; N1-C2-C3-C4 74°; C2-C3-C4-C5 159°; C4-C5-C6-C7 -173°; C2-C3-N12-C13 97°	1.06
5	H24-N1-C2-C3 77°; N1-C2-C3-C4 -64°; C2-C3-C4-C5 148°; C4-C5-C6-C7 -145°; C2-C3-N12-C13 -87°	2.36

FC(F)(F)[C@H]1CSc2ccccc2C1:

conformer	shape	energy above the lowest (kcal/mol)
1	F1-C2-C5-C6 59°	0.00
2	F1-C2-C5-C6 173°	1.28
3	F1-C2-C5-C6 46°	2.82

CC#CNC(=S)Nc1ccccc1:

conformer	shape	energy above the lowest (kcal/mol)
1	C3-N4-C5-S6 -179°; N4-C5-N7-C8 -179°; C5-N7-C8-C9 -12°	0.00
2	C3-N4-C5-S6 -156°; N4-C5-N7-C8 30°; C5-N7-C8-C9 35°	2.74
3	C3-N4-C5-S6 -2°; N4-C5-N7-C8 -5°; C5-N7-C8-C9 -53°	3.15
4	C3-N4-C5-S6 2°; N4-C5-N7-C8 -180°; C5-N7-C8-C9 -136°	6.17

C/C(=C/C(F)F)CO:

conformer	shape	energy above the lowest (kcal/mol)
1	C2-C3-C4-F5 -75°; C1-C2-C7-O8 -177°; C2-C7-O8-H16 65°	0.00
2	C2-C3-C4-F5 -60°; C1-C2-C7-O8 -79°; C2-C7-O8-H16 -65°	0.31
3	C2-C3-C4-F5 102°; C1-C2-C7-O8 -56°; C2-C7-O8-H16 171°	1.20
4	C2-C3-C4-F5 -158°; C1-C2-C7-O8 -52°; C2-C7-O8-H16 171°	1.20

CC(=O)c1cccc(NCF)c1:

conformer	shape	energy above the lowest (kcal/mol)
1	C1-C2-C4-C5 0°; C7-C8-N9-C10 -4°; C8-N9-C10-F11 -69°	0.00
2	C1-C2-C4-C5 -3°; C7-C8-N9-C10 174°; C8-N9-C10-F11 -69°	0.27
3	C1-C2-C4-C5 -180°; C7-C8-N9-C10 -180°; C8-N9-C10-F11 -68°	0.44
4	C1-C2-C4-C5 178°; C7-C8-N9-C10 -2°; C8-N9-C10-F11 -69°	0.70

CS(=O)(=O)CC=S:

conformer	shape	energy above the lowest (kcal/mol)
1	C1-S2-C5-C6 67°; S2-C5-C6-S7 -115°	0.00
2	C1-S2-C5-C6 177°; S2-C5-C6-S7 124°	1.98
3	C1-S2-C5-C6 66°; S2-C5-C6-S7 112°	2.63